Isomers (calculated, isolated molecules, 298.15 K, machine-learned potential, ±0.01 eV):

C5H11FN2O

{"isomer": "CN(C)C/C(CF)=N/O", "relative_enthalpy_ev": 0.014}
{"isomer": "CN(C)C/C(CF)=N\\O", "relative_enthalpy_ev": 0.000}

C9H9NO2

{"isomer": "Cc1cc(C=O)cc(/C=N\\O)c1", "relative_enthalpy_ev": 0.092}
{"isomer": "Cc1cc(C=O)cc(/C=N/O)c1", "relative_enthalpy_ev": 0.000}

C5H10ClNO

{"isomer": "CCCNC(=O)CCl", "relative_enthalpy_ev": 0.334}
{"isomer": "CCCC(=O)NCCl", "relative_enthalpy_ev": 0.300}
{"isomer": "C[C@@H](CCl)CC(N)=O", "relative_enthalpy_ev": 0.000}